## Bond strengths (calculated, gas phase, 298.15 K, some bonds left out, from a machine-learned potential, ±0.6 kcal/mol)

### C=CC(NC=Cc1ccc(OC)cc1)C(N)=O

| bond | radicals formed | bond dissociation enthalpy (kcal/mol) |
| --- | --- | --- |
| C-N | C=C[CH]C(N)=O + COc1ccc(C=C[NH])cc1 | 47.9 |
| C-O | C=CC(NC=Cc1ccc([O])cc1)C(N)=O + methyl radical, [CH3] | 57.4 |
| C-C | C=C[CH]NC=Cc1ccc(OC)cc1 + N[C]=O | 64.6 |
| C-H | C=C[C](NC=Cc1ccc(OC)cc1)C(N)=O + hydrogen atom, [H] | 73.1 |
| N-H | C=CC([N]C=Cc1ccc(OC)cc1)C(N)=O + hydrogen atom, [H] | 77.2 |
| C-C | vinyl radical, [CH]=C + COc1ccc(C=CN[CH]C(N)=O)cc1 | 79.8 |
| C-H | [CH2]Oc1ccc(C=CNC(C=C)C(N)=O)cc1 + hydrogen atom, [H] | 97.2 |
| C-N | C=CC([NH])C(N)=O + [CH]=Cc1ccc(OC)cc1 | 99.5 |
| C-N | C=CC([C]=O)NC=Cc1ccc(OC)cc1 + amino radical, [NH2] | 100.5 |
| C-O | C=CC(NC=Cc1cc[c]cc1)C(N)=O + methoxy radical, C[O] | 101.5 |
| C-H | C=CC(N[C]=Cc1ccc(OC)cc1)C(N)=O + hydrogen atom, [H] | 105.9 |
| C-H | C=CC(NC=[C]c1ccc(OC)cc1)C(N)=O + hydrogen atom, [H] | 106.6 |
| C-H | C=CC(NC=Cc1[c]cc(OC)cc1)C(N)=O + hydrogen atom, [H] | 109.9 |
| C-H | C=[C]C(NC=Cc1ccc(OC)cc1)C(N)=O + hydrogen atom, [H] | 110.2 |
| C-H | [CH]=CC(NC=Cc1ccc(OC)cc1)C(N)=O + hydrogen atom, [H] | 111.9 |
| C-H | C=CC(NC=Cc1c[c]c(OC)cc1)C(N)=O + hydrogen atom, [H] | 112.2 |
| N-H | C=CC(NC=Cc1ccc(OC)cc1)C([NH])=O + hydrogen atom, [H] | 113.7 |
| C-C | [CH]=CNC(C=C)C(N)=O + COc1cc[c]cc1 | 118.3 |

### CC(=O)Nc1cccc2cc(C=O)[nH]c12

| bond | radicals formed | bond dissociation enthalpy (kcal/mol) |
| --- | --- | --- |
| C-N | acetyl radical, C[C]=O + [NH]c1cccc2cc(C=O)[nH]c12 | 79.5 |
| C-C | methyl radical, [CH3] + O=[C]Nc1cccc2cc(C=O)[nH]c12 | 89.7 |
| N-H | CC(=O)Nc1cccc2c1[N]C(C=O)=C2 + hydrogen atom, [H] | 91.5 |
| C-H | CC(=O)Nc1cccc2cc([C]=O)[nH]c12 + hydrogen atom, [H] | 91.9 |
| N-H | CC(=O)[N]c1cccc2cc(C=O)[nH]c12 + hydrogen atom, [H] | 93.2 |
| C-H | [CH2]C(=O)Nc1cccc2cc(C=O)[nH]c12 + hydrogen atom, [H] | 98.1 |
| C-C | CC(=O)Nc1cccc2c[c][nH]c12 + formyl radical, [CH]=O | 107.0 |
| C-N | CC([NH])=O + O=Cc1cc2ccc[c]c2[nH]1 | 112.0 |
| C-H | CC(=O)Nc1[c]ccc2cc(C=O)[nH]c12 + hydrogen atom, [H] | 113.3 |
| C-H | CC(=O)Nc1c[c]cc2cc(C=O)[nH]c12 + hydrogen atom, [H] | 113.5 |
| C-H | CC(=O)Nc1cc[c]c2cc(C=O)[nH]c12 + hydrogen atom, [H] | 114.0 |
| C-H | CC(=O)Nc1cccc2[c]c(C=O)[nH]c12 + hydrogen atom, [H] | 120.2 |

### COC(S)(Cc1ccc(F)cc1)OC

| bond | radicals formed | bond dissociation enthalpy (kcal/mol) |
| --- | --- | --- |
| C-S | CO[C](Cc1ccc(F)cc1)OC + sulfanyl radical, [SH] | 71.7 |
| C-C | CO[C](S)OC + [CH2]c1ccc(F)cc1 | 74.1 |
| C-O | methoxy radical, C[O] + CO[C](S)Cc1ccc(F)cc1 | 84.8 |
| C-H | COC(S)([CH]c1ccc(F)cc1)OC + hydrogen atom, [H] | 88.7 |
| S-H | COC([S])(Cc1ccc(F)cc1)OC + hydrogen atom, [H] | 89.4 |
| C-H | [CH2]OC(S)(Cc1ccc(F)cc1)OC + hydrogen atom, [H] | 97.2 |
| C-C | [CH2]C(S)(OC)OC + Fc1cc[c]cc1 | 103.8 |
| C-H | COC(S)(Cc1[c]cc(F)cc1)OC + hydrogen atom, [H] | 113.2 |
| C-H | COC(S)(Cc1c[c]c(F)cc1)OC + hydrogen atom, [H] | 115.1 |
| C-F | COC(S)(Cc1cc[c]cc1)OC + fluorine atom, [F] | 126.6 |

### CSC(N)=Cc1nnn(C(F)(F)F)n1

| bond | radicals formed | bond dissociation enthalpy (kcal/mol) |
| --- | --- | --- |
| C-S | methyl radical, [CH3] + NC([S])=Cc1nnn(C(F)(F)F)n1 | 63.3 |
| C-N | CSC(N)=CC1=N[N]N=N1 + F[C](F)F | 76.3 |
| C-S | C[S] + N[C]=Cc1nnn(C(F)(F)F)n1 | 84.0 |
| N-H | CSC([NH])=Cc1nnn(C(F)(F)F)n1 + hydrogen atom, [H] | 88.4 |
| C-H | [CH2]SC(N)=Cc1nnn(C(F)(F)F)n1 + hydrogen atom, [H] | 93.7 |
| C-N | CS[C]=Cc1nnn(C(F)(F)F)n1 + amino radical, [NH2] | 101.3 |
| C-H | CSC(N)=[C]c1nnn(C(F)(F)F)n1 + hydrogen atom, [H] | 116.5 |
| C-F | CSC(N)=Cc1nnn([C](F)F)n1 + fluorine atom, [F] | 123.9 |
| C-C | [CH]=C(N)SC + FC(F)(F)n1n[c]nn1 | 134.1 |